Calculated electron affinities of radicals (gas phase, 298.15 K, ±2 kJ/mol):

| radical | anion | electron affinity (kJ/mol) |
| --- | --- | --- |
| N#CC1(C(N)=O)CC(N[O])(SC2CCCC2)CCCC1C(=O)CO | N#CC1(C(N)=O)CC(N[O-])(SC2CCCC2)CCCC1C(=O)CO | 148.1 |
| COC(=O)C1C[C](C#N)CCC1=O | COC(=O)C1C[C-](C#N)CCC1=O | 185.7 |
| CCC=N[CH]S(C)(=O)=O | CCC=N[CH-]S(C)(=O)=O | 197.1 |
| O=C(O)[CH]NC(=O)NC[N+](=O)[O-] | O=C(O)[CH-]NC(=O)NC[N+](=O)[O-] | 212.9 |
| [CH2]S(=O)(=O)CN=CCC | [CH2-]S(=O)(=O)CN=CCC | 218.9 |
| OC=CC=N[S] | OC=CC=N[S-] | 228.9 |
| N#CC1(C(N)=O)CC(NO)(SC2CCCC2)CCCC1C(=O)[CH]O | N#CC1(C(N)=O)CC(NO)(SC2CCCC2)CCCC1C(=O)[CH-]O | 230.2 |
| COC(=O)C1CC(C#N)C[CH]C1=O | COC(=O)C1CC(C#N)C[CH-]C1=O | 230.5 |
| [O]C=CC=NS | [O-]C=CC=NS | 246.1 |
| COC(=O)[C]1CC(C#N)CCC1=O | COC(=O)[C-]1CC(C#N)CCC1=O | 274.6 |
| O=C(O)C[N]C(=O)NC[N+](=O)[O-] | O=C(O)C[N-]C(=O)NC[N+](=O)[O-] | 374.9 |
| O=C(O)CNC(=O)[N]C[N+](=O)[O-] | O=C(O)CNC(=O)[N-]C[N+](=O)[O-] | 393.2 |
| N#CC1(C([NH])=O)CC(NO)(SC2CCCC2)CCCC1C(=O)CO | N#CC1(C([NH-])=O)CC(NO)(SC2CCCC2)CCCC1C(=O)CO | 399.9 |
| [O]C(=O)CNC(=O)NC[N+](=O)[O-] | O=C([O-])CNC(=O)NC[N+](=O)[O-] | 413.4 |